Distorted molecules: computed forces (kcal/mol/Å, ±0.2) and positions (Å); atoms in the order of the SMILES, hydrogens last

## C=C[C@H](OC/C=C/SC)c1ccc(Cl)cc1

Energy above the relaxed shape: 33.7 kcal/mol

atom Fx Fy Fz x y z
C1 -47.4 -5.8 51.5 -0.912 3.957 -0.503
C2 20.3 45.9 9.8 -0.588 2.776 -1.053
C3 -69.4 -15.6 17.9 -0.527 1.452 -0.437
O4 -12.0 28.1 -5.0 -1.173 1.593 0.836
C5 55.6 -49.9 22.4 -1.414 0.430 1.529
C6 -59.1 66.8 7.7 -2.179 -0.608 0.792
C7 9.5 -87.6 -25.7 -1.658 -1.706 0.375
S8 22.6 6.7 10.1 -2.560 -2.953 -0.582
C9 -18.7 22.8 22.8 -1.444 -4.398 -0.361
C10 8.5 -28.4 -46.4 0.805 0.886 -0.252
C11 -3.7 54.5 25.0 1.196 -0.256 -1.014
C12 0.3 -84.9 -52.1 2.487 -0.694 -0.936
C13 11.2 48.8 28.9 3.372 -0.192 -0.029
Cl14 -6.8 3.8 2.1 4.965 -0.887 0.084
C15 -60.2 -39.3 -65.0 3.034 0.973 0.725
C16 97.3 -20.6 63.7 1.696 1.550 0.508
H17 9.4 -9.8 0.6 -0.947 4.893 -1.062
H18 27.0 -4.7 -48.4 -1.422 4.009 0.550
H19 6.8 -5.4 -32.3 -0.075 2.860 -1.968
H20 15.4 5.0 7.4 -1.175 0.780 -1.060
H21 -22.2 7.9 -10.1 -0.409 -0.041 1.825
H22 -12.5 15.8 1.5 -1.843 0.623 2.499
H23 23.6 -7.7 2.5 -3.244 -0.345 0.555
H24 3.9 6.4 -2.6 -0.666 -2.044 0.650
H25 0.3 3.4 17.1 -1.475 -4.732 0.658
H26 9.7 3.0 -13.9 -0.423 -4.205 -0.610
H27 -3.6 -16.2 -25.7 -1.904 -5.194 -0.879
H28 -10.4 -16.7 -12.4 0.490 -0.603 -1.719
H29 -6.2 43.8 32.7 2.764 -1.613 -1.606
H30 22.0 24.3 29.8 3.784 1.350 1.328
H31 -11.5 5.8 -13.9 1.485 2.351 1.208

## CC(C)(C)NC(=S)NC(N)=O

Energy above the relaxed shape: 249.4 kcal/mol

atom Fx Fy Fz x y z
C1 -132.4 -151.7 -10.0 -0.752 1.964 -1.046
C2 -4.7 89.3 -51.3 0.242 1.405 -0.161
C3 123.0 64.2 51.8 0.178 2.124 1.093
C4 -72.3 223.2 -5.1 1.514 1.507 -0.910
N5 -10.4 -223.1 13.1 0.092 0.089 -0.115
C6 -139.8 75.3 91.3 -0.837 -0.716 0.353
S7 57.2 -23.0 -38.5 -2.365 -0.045 1.248
N8 -40.2 52.2 44.5 -0.885 -2.073 0.428
C9 -429.4 -408.1 300.9 0.172 -2.813 0.232
N10 -186.8 183.3 81.1 -0.048 -4.284 0.178
O11 614.7 323.2 -468.7 0.778 -2.304 -0.391
H12 35.4 -12.8 -4.6 -1.828 1.908 -0.621
H13 27.6 155.8 -44.3 -0.793 2.880 -1.291
H14 1.1 24.4 7.4 -0.818 1.269 -1.927
H15 -47.3 35.9 -46.7 1.050 1.667 1.881
H16 -22.4 -79.7 38.9 0.470 3.335 0.736
H17 -33.6 5.7 11.9 -0.724 2.001 1.603
H18 -16.6 -67.4 -1.1 1.775 2.717 -0.999
H19 4.1 -59.9 -110.9 1.553 1.152 -1.809
H20 163.9 -75.1 131.7 2.078 1.266 -0.225
H21 19.9 37.6 -7.1 0.724 -0.628 -0.504
H22 -101.2 -23.3 54.9 -1.628 -2.451 0.827
H23 204.6 -130.1 -59.4 0.638 -4.765 -0.022
H24 -14.3 -15.9 20.0 -0.479 -4.595 1.008